Bond strengths (computed, gas phase, 298.15 K, machine-learned potential, ±0.5 kcal/mol):

**CS(=O)(=O)CS(=O)(=O)NCO**

bond: radicals formed; bond dissociation enthalpy (kcal/mol)
- N-H: CS(=O)(=O)CS(=O)(=O)[N]CO + hydrogen atom, [H]; 108.1
- O-H: CS(=O)(=O)CS(=O)(=O)NC[O] + hydrogen atom, [H]; 106.4
- C-H: [CH2]S(=O)(=O)CS(=O)(=O)NCO + hydrogen atom, [H]; 105.0
- C-H: CS(=O)(=O)[CH]S(=O)(=O)NCO + hydrogen atom, [H]; 101.3
- C-H: CS(=O)(=O)CS(=O)(=O)N[CH]O + hydrogen atom, [H]; 95.0
- C-N: CS(=O)(=O)CS([NH])(=O)=O + [CH2]O; 94.6
- C-O: [CH2]NS(=O)(=O)CS(C)(=O)=O + hydroxyl radical, [OH]; 94.5
- N-S: CS(=O)(=O)C[S](=O)=O + [NH]CO; 80.4
- C-S: [CH2]S(C)(=O)=O + O=[S](=O)NCO; 76.5
- C-S: methyl radical, [CH3] + O=[S](=O)CS(=O)(=O)NCO; 76.1
- C-S: C[S](=O)=O + [CH2]S(=O)(=O)NCO; 71.2

**CC(=O)CCC(N)(O)OC(C)=O**

- O-H: CC(=O)CCC(N)([O])OC(C)=O + hydrogen atom, [H]; 107.8
- N-H: CC(=O)CCC([NH])(O)OC(C)=O + hydrogen atom, [H]; 106.0
- C-H: CC(=O)C[CH]C(N)(O)OC(C)=O + hydrogen atom, [H]; 101.6
- C-O: CC(=O)CC[C](N)OC(C)=O + hydroxyl radical, [OH]; 100.7
- C-O: CC(=O)CCC(N)([O])O + acetyl radical, C[C]=O; 98.6
- C-H: [CH2]C(=O)OC(N)(O)CCC(C)=O + hydrogen atom, [H]; 98.5
- C-H: [CH2]C(=O)CCC(N)(O)OC(C)=O + hydrogen atom, [H]; 96.6
- C-N: CC(=O)CC[C](O)OC(C)=O + amino radical, [NH2]; 93.6
- C-O: CC(=O)CC[C](N)O + CC([O])=O; 93.3
- C-H: CC(=O)[CH]CC(N)(O)OC(C)=O + hydrogen atom, [H]; 92.6
- C-C: CC(=O)CCC(N)(O)O[C]=O + methyl radical, [CH3]; 92.2
- C-C: [CH2]CC(C)=O + CC(=O)O[C](N)O; 89.8
- C-C: [CH2]C(C)=O + [CH2]C(N)(O)OC(C)=O; 87.8
- C-C: methyl radical, [CH3] + CC(=O)OC(N)(O)CC[C]=O; 86.0
- C-C: acetyl radical, C[C]=O + [CH2]CC(N)(O)OC(C)=O; 85.8